# Isomers, computed (isolated molecules, 298.15 K)

## C12H15N3O2Si (±3 kJ/mol)

isomer,ΔH relative to the lowest isomer listed (kJ/mol)
C[Si](C)(C)c1nnc(NC(=O)c2ccccc2)o1,0
C[Si](C)(C)c1cccc(C(=O)Nc2ncno2)c1,40

## C9H8F3N3OS (±3 kJ/mol)

isomer,ΔH relative to the lowest isomer listed (kJ/mol)
Cc1ncc(O)nc1[C@H](SCC#N)C(F)(F)F,0
FC(F)(F)Oc1cn(C#C[C@H]2CCCS2)nn1,309

## C11H15N3O3S (±1.2 kJ/mol)

isomer,ΔH relative to the lowest isomer listed (kJ/mol)
NS(=O)(=O)[C@H]1CCC[C@@H]2OCc3ncncc3[C@H]12,0
NS(=O)(=O)[C@H]1CCC[C@@H]2OCc3ncncc3[C@@H]12,15
NS(=O)(=O)[C@H]1CCC[C@H]2OCc3ncncc3[C@H]21,20
NS(=O)(=O)[C@H]1CCC[C@H]2OCc3ncncc3[C@@H]21,25

## C12H14OS (±1 kJ/mol)

isomer,ΔH relative to the lowest isomer listed (kJ/mol)
O=C(/C=C/CS)CCc1ccccc1,0
O=C(/C=C\CS)CCc1ccccc1,7

## C5H9FO2S (±0.8 kJ/mol)

isomer,ΔH relative to the lowest isomer listed (kJ/mol)
C[S@](=O)CO/C=C/CF,0
C[S@](=O)CO/C=C\CF,0

## C11H17FN2O2 (±1.1 kJ/mol)

isomer,ΔH relative to the lowest isomer listed (kJ/mol)
OCC[C@H]1CC[C@H](Cc2ccno2)[C@H](F)N1,0
OCC[C@H]1CC[C@@H](Cc2ccno2)[C@H](F)N1,8
OCC[C@H]1CC[C@H](Cc2ccno2)[C@@H](F)N1,15
OCC[C@H]1CC[C@@H](Cc2ccno2)[C@@H](F)N1,25

## C6H11NO3S (±0.9 kJ/mol)

isomer,ΔH relative to the lowest isomer listed (kJ/mol)
CC(=O)N/C=C\CS(C)(=O)=O,0
CC(=O)N/C=C/CS(C)(=O)=O,13

## C11H14O (±0.9 kJ/mol)

isomer,ΔH relative to the lowest isomer listed (kJ/mol)
C#C/C=C/CO[C@H](C=C)C(=C)C,0
C#C/C=C\CO[C@H](C=C)C(=C)C,0